Isomers (computed, isolated molecules, 298.15 K)

C19H33N3O (±1.4 kJ/mol)

isomer: ΔH relative to the lowest isomer listed (kJ/mol)
O=C(N[C@@H]1CC[C@@H]2CCN[C@@H]2C1)N[C@H]1CC[C@@H]2CCCC[C@@H]2C1: 0.0
O=C(N[C@@H]1CC[C@@H]2CCCC[C@@H]2C1)N[C@@H]1CC[C@H]2CCN[C@H]2C1: 0.9
O=C(N[C@@H]1CC[C@@H]2CCCC[C@H]2C1)N[C@H]1CC[C@@H]2CCN[C@@H]2C1: 4.3
O=C(N[C@@H]1CC[C@@H]2CCCC[C@H]2C1)N[C@@H]1CC[C@H]2CCN[C@H]2C1: 5.5

C12H13N3 (±1 kJ/mol)

CN(C)/N=C/C=C/c1ccc(C#N)cc1: 0.0
CN(C)/N=C/C=C\c1ccc(C#N)cc1: 10.6
CN(C)/N=C\C=C\c1ccc(C#N)cc1: 20.8
CN(C)/N=C\C=C/c1ccc(C#N)cc1: 29.5

C7H13N3O (±2 kJ/mol)

CC(C)(C)Cc1nc(N)no1: 0.0
CN(CCCO)c1cnc[nH]1: 14.8
C=C[C@@H]1[N@@](CN)[C@]1(C)C(N)=O: 63.0
CC(C)OCCc1c[nH]nn1: 78.7
CC(C)C(C)(C)c1nnno1: 122.6

C16H22F2N2O2 (±1.3 kJ/mol)

CCOc1ccc(NC(=O)N[C@@H]2CCCC[C@H]2C(F)F)cc1: 0.0
CCOc1ccc(NC(=O)N[C@@H]2CCCC[C@@H]2C(F)F)cc1: 7.8

C9H11FO4S (±3 kJ/mol)

CS(=O)(=O)CC(O)(O)c1ccc(F)cc1: 0.0
CS(=O)(=O)C(O)(O)Cc1ccc(F)cc1: 13.4

C17H17N3O (±4 kJ/mol)

c1ccc(CCc2c3c(cc4nnoc24)CCCC3)nc1: 0.0
CN(C)c1cc(OCc2ccnnc2)c2ccccc2c1: 55.9
C=CCN(C)c1ccc(C#Cc2nccc(OC)n2)cc1: 163.9

C9H13F3N2O2 (±1.1 kJ/mol)

NC(=O)[C@@H]1[C@@H]2CCCN[C@@H]2[C@H]1OC(F)(F)F: 0.0
NC(=O)[C@@H]1[C@@H]2CCCN[C@@H]2[C@@H]1OC(F)(F)F: 7.4
NC(=O)[C@@H]1[C@@H]2CCCN[C@H]2[C@@H]1OC(F)(F)F: 21.2
NC(=O)[C@@H]1[C@@H]2CCCN[C@H]2[C@H]1OC(F)(F)F: 33.0

C14H19FN2O3S (±4 kJ/mol)

NC(=O)[C@@H]1C[C@H]2CSC[C@H]2N1C#C[C@@H]1C[C@@](O)(F)CCO1: 0.0
C#COC(=O)[C@@]1(C(C)(C)C)C[C@H](F)[C@@](O)(CN)[C@@H](C#N)S1: 109.4